**Bond lengths and angles of ClC/C=N/CC1CCC1 (computed, gas phase, atoms numbered as in the SMILES, hydrogens last)**

{"bond": "Cl1-C2", "length_angstrom": 1.790}
{"bond": "C2-C3", "length_angstrom": 1.492}
{"bond": "C3=N4", "length_angstrom": 1.266}
{"bond": "N4-C5", "length_angstrom": 1.453}
{"bond": "C5-C6", "length_angstrom": 1.513}
{"bond": "C6-C7", "length_angstrom": 1.545}
{"bond": "C7-C8", "length_angstrom": 1.545}
{"bond": "C8-C9", "length_angstrom": 1.545}
{"bond": "C9-C6", "length_angstrom": 1.545}
{"bond": "C2-H10", "length_angstrom": 1.087}
{"bond": "C2-H11", "length_angstrom": 1.084}
{"bond": "C3-H12", "length_angstrom": 1.095}
{"bond": "C5-H13", "length_angstrom": 1.091}
{"bond": "C5-H14", "length_angstrom": 1.099}
{"bond": "C6-H15", "length_angstrom": 1.091}
{"bond": "C7-H16", "length_angstrom": 1.091}
{"bond": "C7-H17", "length_angstrom": 1.088}
{"bond": "C8-H18", "length_angstrom": 1.087}
{"bond": "C8-H19", "length_angstrom": 1.089}
{"bond": "C9-H20", "length_angstrom": 1.087}
{"bond": "C9-H21", "length_angstrom": 1.092}

{"angle": "Cl1-C2-C3", "value_degrees": 109.4}
{"angle": "C2-C3-N4", "value_degrees": 120.3}
{"angle": "C3-N4-C5", "value_degrees": 117.0}
{"angle": "N4-C5-C6", "value_degrees": 109.5}
{"angle": "C5-C6-C7", "value_degrees": 118.3}
{"angle": "C5-C6-C9", "value_degrees": 118.2}
{"angle": "C7-C6-C9", "value_degrees": 88.2}
{"angle": "C6-C7-C8", "value_degrees": 88.1}
{"angle": "C7-C8-C9", "value_degrees": 88.2}
{"angle": "C8-C9-C6", "value_degrees": 88.1}